## Computed electron affinities of radicals (isolated molecules, 298.15 K, machine-learned potential, ±0.5 kcal/mol)

{"radical": "[NH]C(=O)c1nc(CO)co1", "anion": "[NH-]C(=O)c1nc(CO)co1", "electron_affinity_kcal_per_mol": 78.4}
{"radical": "NC(=O)c1nc(C[O])co1", "anion": "NC(=O)c1nc(C[O-])co1", "electron_affinity_kcal_per_mol": 56.4}
{"radical": "[NH]CC#CC[N+](=O)[O-]", "anion": "[NH-]CC#CC[N+](=O)[O-]", "electron_affinity_kcal_per_mol": 31.0}
{"radical": "[CH2]S(=O)(=O)C1CCC(C(=O)O)CC1", "anion": "[CH2-]S(=O)(=O)C1CCC(C(=O)O)CC1", "electron_affinity_kcal_per_mol": 54.8}
{"radical": "CS(=O)(=O)[C]1CCC(C(=O)O)CC1", "anion": "CS(=O)(=O)[C-]1CCC(C(=O)O)CC1", "electron_affinity_kcal_per_mol": 46.3}
{"radical": "CS(=O)(=O)C1CC[C](C(=O)O)CC1", "anion": "CS(=O)(=O)C1CC[C-](C(=O)O)CC1", "electron_affinity_kcal_per_mol": 47.0}
{"radical": "CS(=O)(=O)C1CCC(C([O])=O)CC1", "anion": "CS(=O)(=O)C1CCC(C(=O)[O-])CC1", "electron_affinity_kcal_per_mol": 86.2}
{"radical": "N#C[CH]C1CCN=N1", "anion": "N#C[CH-]C1CCN=N1", "electron_affinity_kcal_per_mol": 44.9}